Conformers, computed (isolated molecules, atoms numbered as in the SMILES, hydrogens last, machine-learned potential, ±0.4 kJ/mol)

C=CC(O)(O)CC(C)C:

conformer	shape	ΔE (kJ/mol)
1	C1-C2-C3-O4 122°; C2-C3-O4-H13 -59°; C2-C3-O5-H14 -179°; C2-C3-C6-C7 52°; C3-C6-C7-C8 65°	0.0
2	C1-C2-C3-O4 134°; C2-C3-O4-H13 176°; C2-C3-O5-H14 59°; C2-C3-C6-C7 54°; C3-C6-C7-C8 66°	0.9
3	C1-C2-C3-O4 -10°; C2-C3-O4-H13 173°; C2-C3-O5-H14 -50°; C2-C3-C6-C7 74°; C3-C6-C7-C8 -70°	2.4
4	C1-C2-C3-O4 -20°; C2-C3-O4-H13 -57°; C2-C3-O5-H14 -177°; C2-C3-C6-C7 167°; C3-C6-C7-C8 68°	2.9
5	C1-C2-C3-O4 -128°; C2-C3-O4-H13 54°; C2-C3-O5-H14 179°; C2-C3-C6-C7 55°; C3-C6-C7-C8 -93°	4.2

C=CC(O)(O)CCC:

conformer	shape	ΔE (kJ/mol)
1	C1-C2-C3-O4 1°; C2-C3-O4-H12 178°; C2-C3-O5-H13 -55°; C2-C3-C6-C7 63°; C3-C6-C7-C8 179°	0.0
2	C1-C2-C3-O4 -136°; C2-C3-O4-H12 -176°; C2-C3-O5-H13 -58°; C2-C3-C6-C7 -65°; C3-C6-C7-C8 -179°	0.0
3	C1-C2-C3-O4 2°; C2-C3-O4-H12 178°; C2-C3-O5-H13 -55°; C2-C3-C6-C7 -178°; C3-C6-C7-C8 178°	1.1
4	C1-C2-C3-O4 -125°; C2-C3-O4-H12 56°; C2-C3-O5-H13 180°; C2-C3-C6-C7 60°; C3-C6-C7-C8 177°	1.7
5	C1-C2-C3-O4 3°; C2-C3-O4-H12 -179°; C2-C3-O5-H13 -58°; C2-C3-C6-C7 54°; C3-C6-C7-C8 67°	5.2

C=CC(O)(O)CCF:

conformer	shape	ΔE (kJ/mol)
1	C1-C2-C3-O4 -127°; C2-C3-O4-H12 63°; C2-C3-O5-H13 166°; C2-C3-C6-C7 171°; C3-C6-C7-F8 62°	0.0
2	C1-C2-C3-O4 -132°; C2-C3-O4-H12 168°; C2-C3-O5-H13 62°; C2-C3-C6-C7 174°; C3-C6-C7-F8 63°	8.1
3	C1-C2-C3-O4 14°; C2-C3-O4-H12 60°; C2-C3-O5-H13 177°; C2-C3-C6-C7 66°; C3-C6-C7-F8 -179°	9.0
4	C1-C2-C3-O4 8°; C2-C3-O4-H12 -178°; C2-C3-O5-H13 -57°; C2-C3-C6-C7 -63°; C3-C6-C7-F8 -179°	11.5
5	C1-C2-C3-O4 133°; C2-C3-O4-H12 180°; C2-C3-O5-H13 54°; C2-C3-C6-C7 59°; C3-C6-C7-F8 -82°	12.2